## Electron affinities of radicals, computed (gas phase, 298.15 K, from a machine-learned potential, ±0.7 kcal/mol)

radical                                   anion                                      electron affinity (kcal/mol)
CSC1(C(C)(C)OC(F)(F)F)CSCC(N)(B([O])O)C1  CSC1(C(C)(C)OC(F)(F)F)CSCC(N)(B([O-])O)C1  74.6